# Reaction energies, calculated (gas phase, 298.15 K, ±0.03 eV)

{"reaction": "NC(=O)C1CC(=O)N(CO)C1 + chlorine (ClCl) ⇌ NC(=O)C1CC(=O)N(C(O)Cl)C1 + hydrogen chloride (Cl)", "delta_h_ev": -1.438, "gibbs_energy_of_reaction_ev": -1.416, "log10_k": 23.9}
{"reaction": "NC(=O)C1CC(=O)N(CO)C1 + water (O) ⇌ ammonia (N) + O=C(O)C1CC(=O)N(CO)C1", "delta_h_ev": 0.061, "gibbs_energy_of_reaction_ev": 0.041, "log10_k": -0.7}
{"reaction": "NC(=O)C1CC(=O)N(CO)C1 ⇌ NC(=O)C1CC(=O)N(C=O)C1 + hydrogen ([H][H])", "delta_h_ev": 0.389, "gibbs_energy_of_reaction_ev": -0.018, "log10_k": 0.3}
{"reaction": "NC(=O)C1CC(=O)N(CO)C1 + chlorine (ClCl) ⇌ NC(=O)C1CC(=O)N(CO)C1Cl + hydrogen chloride (Cl)", "delta_h_ev": -1.380, "gibbs_energy_of_reaction_ev": -1.379, "log10_k": 23.3}
{"reaction": "CC(=O)c1cnc(C(=O)O)cn1 ⇌ CC(=O)c1cnccn1 + carbon dioxide (O=C=O)", "delta_h_ev": -0.238, "gibbs_energy_of_reaction_ev": -0.713, "log10_k": 12.1}
{"reaction": "CC(=O)c1cnc(C(=O)O)cn1 + methane (C) ⇌ ethane (CC) + O=Cc1cnc(C(=O)O)cn1", "delta_h_ev": 0.465, "gibbs_energy_of_reaction_ev": 0.436, "log10_k": -7.4}
{"reaction": "CC(=O)c1cnc(C(=O)O)cn1 + nitric acid (O[N+](=O)[O-]) ⇌ CC(=O)c1ncc(C(=O)O)nc1[N+](=O)[O-] + water (O)", "delta_h_ev": -0.819, "gibbs_energy_of_reaction_ev": -0.762, "log10_k": 12.9}
{"reaction": "CC(=O)c1cnc(C(=O)O)cn1 + methylamine (CN) ⇌ CN=C(C)c1cnc(C(=O)O)cn1 + water (O)", "delta_h_ev": -0.136, "gibbs_energy_of_reaction_ev": -0.094, "log10_k": 1.6}
{"reaction": "O=C1C=C(CCO)C(=O)O1 + hydrogen ([H][H]) ⇌ O=C1CC(CCO)C(=O)O1", "delta_h_ev": -1.133, "gibbs_energy_of_reaction_ev": -0.752, "log10_k": 12.7}
{"reaction": "O=C1C=C(CCO)C(=O)O1 + hydrogen chloride (Cl) ⇌ O=C1OC(=O)C(CCO)C1Cl", "delta_h_ev": -0.284, "gibbs_energy_of_reaction_ev": 0.181, "log10_k": -3.1}
{"reaction": "O=C1C=C(CCO)C(=O)O1 + methane (C) ⇌ CCC1=CC(=O)OC1=O + methanol (CO)", "delta_h_ev": 0.232, "gibbs_energy_of_reaction_ev": 0.113, "log10_k": -1.9}
{"reaction": "O=C1C=C(CCO)C(=O)O1 + chlorine (ClCl) ⇌ O=C1C=C(CC(O)Cl)C(=O)O1 + hydrogen chloride (Cl)", "delta_h_ev": -1.490, "gibbs_energy_of_reaction_ev": -1.448, "log10_k": 24.5}
{"reaction": "C#CCC(C)C(=O)O ⇌ C#CCCC + carbon dioxide (O=C=O)", "delta_h_ev": -0.258, "gibbs_energy_of_reaction_ev": -0.715, "log10_k": 12.1}
{"reaction": "C#CCC(C)C(=O)O + hydrogen ([H][H]) ⇌ C=CCC(C)C(=O)O", "delta_h_ev": -1.735, "gibbs_energy_of_reaction_ev": -1.350, "log10_k": 22.8}
{"reaction": "C#CCC(C)C(=O)O + methane (C) ⇌ ethylacetylene (C#CCC) + propionic acid (CCC(=O)O)", "delta_h_ev": 0.141, "gibbs_energy_of_reaction_ev": 0.038, "log10_k": -0.6}
{"reaction": "C#CCC(C)C(=O)O + methanol (CO) ⇌ C#CCC(C)C(=O)OC + water (O)", "delta_h_ev": -0.216, "gibbs_energy_of_reaction_ev": -0.163, "log10_k": 2.8}
{"reaction": "CC(=O)OC1CCCCC1Cl ⇌ CC(=O)OC1C=CCCC1 + hydrogen chloride (Cl)", "delta_h_ev": 0.704, "gibbs_energy_of_reaction_ev": 0.224, "log10_k": -3.8}
{"reaction": "CC(=O)OC1CCCCC1Cl + methane (C) ⇌ ethane (CC) + O=COC1CCCCC1Cl", "delta_h_ev": 0.441, "gibbs_energy_of_reaction_ev": 0.434, "log10_k": -7.3}
{"reaction": "CC(=O)OC1CCCCC1Cl + water (O) ⇌ acetic acid (CC(=O)O) + OC1CCCCC1Cl", "delta_h_ev": 0.070, "gibbs_energy_of_reaction_ev": 0.020, "log10_k": -0.3}
{"reaction": "CC(=O)OC1CCCCC1Cl + chlorine (ClCl) ⇌ CC(=O)OC1CC(Cl)CCC1Cl + hydrogen chloride (Cl)", "delta_h_ev": -1.363, "gibbs_energy_of_reaction_ev": -1.317, "log10_k": 22.3}
{"reaction": "NC(F)C(=O)NCCc1ccccc1 + chlorine (ClCl) ⇌ NC(F)C(=O)NCCc1ccc(Cl)cc1 + hydrogen chloride (Cl)", "delta_h_ev": -1.298, "gibbs_energy_of_reaction_ev": -1.285, "log10_k": 21.7}
{"reaction": "NC(F)C(=O)NCCc1ccccc1 + methane (C) ⇌ CCNC(=O)C(N)F + toluene (Cc1ccccc1)", "delta_h_ev": 0.163, "gibbs_energy_of_reaction_ev": -0.023, "log10_k": 0.4}
{"reaction": "NC(F)C(=O)NCCc1ccccc1 + methane (C) ⇌ CC(=O)NCCc1ccccc1 + NCF", "delta_h_ev": 0.113, "gibbs_energy_of_reaction_ev": -0.048, "log10_k": 0.8}
{"reaction": "NC(F)C(=O)NCCc1ccccc1 + chlorine (ClCl) ⇌ NC(F)(Cl)C(=O)NCCc1ccccc1 + hydrogen chloride (Cl)", "delta_h_ev": -1.355, "gibbs_energy_of_reaction_ev": -1.350, "log10_k": 22.8}
{"reaction": "C=CCOP(=O)(O)OP(=O)(O)O + hydrogen chloride (Cl) ⇌ CC(Cl)COP(=O)(O)OP(=O)(O)O", "delta_h_ev": -0.739, "gibbs_energy_of_reaction_ev": -0.257, "log10_k": 4.3}
{"reaction": "C=CCOP(=O)(O)OP(=O)(O)O + methane (C) ⇌ ethylene (C=C) + CCOP(=O)(O)OP(=O)(O)O", "delta_h_ev": 0.139, "gibbs_energy_of_reaction_ev": 0.069, "log10_k": -1.2}
{"reaction": "C=CCOP(=O)(O)OP(=O)(O)O + hydrogen ([H][H]) ⇌ CCCOP(=O)(O)OP(=O)(O)O", "delta_h_ev": -1.381, "gibbs_energy_of_reaction_ev": -1.022, "log10_k": 17.3}
{"reaction": "C=CCOP(=O)(O)OP(=O)(O)O + 1,3-butadiene (C=CC=C) ⇌ O=P(O)(O)OP(=O)(O)OCC1CC=CCC1", "delta_h_ev": -1.738, "gibbs_energy_of_reaction_ev": -1.124, "log10_k": 19.0}
{"reaction": "O=[N+]([O-])c1ccc2ccc([N+](=O)[O-])nc2c1 + 3 hydrogen ([H][H]) ⇌ Nc1ccc2ccc([N+](=O)[O-])nc2c1 + 2 water (O)", "delta_h_ev": -4.928, "gibbs_energy_of_reaction_ev": -4.789, "log10_k": 80.9}
{"reaction": "O=[N+]([O-])c1ccc2ccc([N+](=O)[O-])nc2c1 + 3 hydrogen ([H][H]) ⇌ Nc1ccc2ccc([N+](=O)[O-])cc2n1 + 2 water (O)", "delta_h_ev": -5.247, "gibbs_energy_of_reaction_ev": -5.104, "log10_k": 86.3}
{"reaction": "O=[N+]([O-])c1ccc2ccc([N+](=O)[O-])nc2c1 + nitric acid (O[N+](=O)[O-]) ⇌ O=[N+]([O-])c1cc([N+](=O)[O-])c2ccc([N+](=O)[O-])nc2c1 + water (O)", "delta_h_ev": -0.980, "gibbs_energy_of_reaction_ev": -0.920, "log10_k": 15.5}
{"reaction": "O=[N+]([O-])c1ccc2ccc([N+](=O)[O-])nc2c1 + nitric acid (O[N+](=O)[O-]) ⇌ O=[N+]([O-])c1ccc2ccc([N+](=O)[O-])c([N+](=O)[O-])c2n1 + water (O)", "delta_h_ev": -0.652, "gibbs_energy_of_reaction_ev": -0.580, "log10_k": 9.8}